Enthalpies of isomers (calculated, isolated molecules, 298.15 K)

C13H13NO2 (±0.7 kcal/mol)

isomer: enthalpy above the lowest of these (kcal/mol)
N#Cc1ccc([C@@H]2CC[C@H](C(=O)O)C2)cc1: 0.0
CCc1cc(-c2ccccc2)oc1C(N)=O: 4.4
CC(=O)O[C@@H]1CC[C@H]1c1ccc(C#N)cc1: 24.1
CC(=O)C/C=C(\O)Cc1ccc(C#N)cc1: 24.5

C12H18O2 (±0.2 kcal/mol)

C=C(CO/C=C/C1CCC1)CC(C)=O: 0.0
C=C(CO/C=C\C1CCC1)CC(C)=O: 0.2

C6H8F3NO3S2 (±0.2 kcal/mol)

ON[C@@H]1OCS[C@]2(C(F)(F)F)SCO[C@H]12: 0.0
ON[C@@H]1OCS[C@@]2(C(F)(F)F)SCO[C@@H]12: 2.5
ON[C@@H]1OCS[C@]2(C(F)(F)F)SCO[C@@H]12: 5.3
ON[C@@H]1OCS[C@@]2(C(F)(F)F)SCO[C@H]12: 9.5

C10H9NO2 (±0.6 kcal/mol)

C[C@@H](C(=O)O)c1ccc(C#N)cc1: 0.0
N#CC[C@@H](C(=O)O)c1ccccc1: 2.4
N#Cc1ccc([C@@H](C=O)CO)cc1: 25.6
N#CC[C@@H](C=O)Oc1ccccc1: 35.8
N#C[C@@H](C=O)COc1ccccc1: 38.1

C13H14N2O3 (±0.8 kcal/mol)

N#Cc1cccc(CO[C@@]2(C(=O)O)CCNC2)c1: 0.0
CC(=O)c1ccc(CCO)cc1Cc1conn1: 33.3

C11H13NO4S (±0.3 kcal/mol)

O=[N+]([O-])[C@@H]1C[C@H](O)S[C@H]1OCc1ccccc1: 0.0
O=[N+]([O-])[C@@H]1C[C@@H](O)S[C@@H]1OCc1ccccc1: 0.8
O=[N+]([O-])[C@@H]1C[C@H](O)S[C@@H]1OCc1ccccc1: 1.4
O=[N+]([O-])[C@@H]1C[C@@H](O)S[C@H]1OCc1ccccc1: 2.0

C13H23NO3S (±0.3 kcal/mol)

CC(C)[C@@]12CC[C@@H]1C[C@H]1C[C@H](S(C)(=O)=O)O[C@H]1N2: 0.0
CC(C)[C@@]12CC[C@@H]1C[C@@H]1C[C@H](S(C)(=O)=O)O[C@@H]1N2: 1.7
CC(C)[C@@]12CC[C@@H]1C[C@H]1C[C@H](S(C)(=O)=O)O[C@@H]1N2: 4.8
CC(C)[C@@]12CC[C@@H]1C[C@@H]1C[C@H](S(C)(=O)=O)O[C@H]1N2: 4.9

C12H13ClN4O (±0.8 kcal/mol)

N#C[C@@H]1CN[C@H](NC(=O)c2ccccn2)[C@H](Cl)C1: 0.0
CN(CCOc1ccccc1)c1ncnc(Cl)n1: 16.5